Computed bond strengths (gas phase, 298.15 K, machine-learned potential, ±2 kJ/mol)

c1ccc(Cc2cocn2)cc1:

bond: radicals formed; bond dissociation enthalpy (kJ/mol)
C-H: [c]1ocnc1Cc1ccccc1 + [H]; 510
C-H: [c]1nc(Cc2ccccc2)co1 + [H]; 496
C-H: [c]1ccc(Cc2cocn2)cc1 + [H]; 473
C-H: [c]1ccccc1Cc1cocn1 + [H]; 472
C-H: [c]1cccc(Cc2cocn2)c1 + [H]; 471
C-C: [CH2]c1ccccc1 + [c]1cocn1; 415
C-C: [c]1ccccc1 + [CH2]c1cocn1; 386
C-H: [CH](c1ccccc1)c1cocn1 + [H]; 347

C=CCC(=S)Cc1cccs1:

C-H: C=CCC(=S)Cc1cc[c]s1 + [H]; 492
C-H: C=CCC(=S)Cc1[c]ccs1 + [H]; 483
C-H: C=CCC(=S)Cc1c[c]cs1 + [H]; 483
C-H: [CH]=CCC(=S)Cc1cccs1 + [H]; 466
C-H: C=[C]CC(=S)Cc1cccs1 + [H]; 453
C-C: [CH2]C(=S)CC=C + [c]1cccs1; 378
C-C: [CH]=C + [CH2]C(=S)Cc1cccs1; 346
C-H: C=CCC(=S)[CH]c1cccs1 + [H]; 316
C-H: C=C[CH]C(=S)Cc1cccs1 + [H]; 311
C-C: [CH2]C=C + S=[C]Cc1cccs1; 300
C-C: C=CC[C]=S + [CH2]c1cccs1; 292

CSCCCCN:

N-H: CSCCCC[NH] + [H]; 416
C-H: CSCC[CH]CN + [H]; 415
C-H: CSC[CH]CCN + [H]; 408
C-H: [CH2]SCCCCN + [H]; 390
C-H: CS[CH]CCCN + [H]; 388
C-H: CSCCC[CH]N + [H]; 386
C-C: [CH2]CSC + [CH2]CN; 370
C-N: [CH2]CCCSC + [NH2]; 358
C-C: [CH2]CCSC + [CH2]N; 343
C-C: [CH2]SC + [CH2]CCN; 341
C-S: [CH3] + NCCCC[S]; 306
C-S: C[S] + [CH2]CCCN; 306

BrCNCc1ccccc1:

C-H: BrCNCc1[c]cccc1 + [H]; 474
C-H: BrCNCc1cc[c]cc1 + [H]; 472
C-H: BrCNCc1c[c]ccc1 + [H]; 472
N-H: BrC[N]Cc1ccccc1 + [H]; 420
C-H: Br[CH]NCc1ccccc1 + [H]; 410
C-C: [CH2]NCBr + [c]1ccccc1; 407
C-N: [CH2]Br + [NH]Cc1ccccc1; 373
C-H: BrCN[CH]c1ccccc1 + [H]; 349
C-N: [NH]CBr + [CH2]c1ccccc1; 319
C-Br: [Br] + [CH2]NCc1ccccc1; 290

CSC(O)CC(F)(F)F:

C-F: CSC(O)C[C](F)F + [F]; 528
O-H: CSC([O])CC(F)(F)F + [H]; 431
C-H: CSC(O)[CH]C(F)(F)F + [H]; 423
C-C: [CH2]C(O)SC + F[C](F)F; 412
C-H: [CH2]SC(O)CC(F)(F)F + [H]; 398
C-H: CS[C](O)CC(F)(F)F + [H]; 380
C-O: CS[CH]CC(F)(F)F + [OH]; 368
C-C: CS[CH]O + [CH2]C(F)(F)F; 356
C-S: [CH3] + OC([S])CC(F)(F)F; 316
C-S: C[S] + O[CH]CC(F)(F)F; 290

C=CCNC(=O)NCC1CC1:

C-H: [CH]=CCNC(=O)NCC1CC1 + [H]; 465
C-H: C=[C]CNC(=O)NCC1CC1 + [H]; 457
C-H: C=CCNC(=O)NCC1[CH]C1 + [H]; 455
C-H: C=CCNC(=O)NC[C]1CC1 + [H]; 449
N-H: C=CCNC(=O)[N]CC1CC1 + [H]; 428
N-H: C=CC[N]C(=O)NCC1CC1 + [H]; 426
C-N: C=CC[NH] + O=[C]NCC1CC1; 394
C-N: C=CCN[C]=O + [NH]CC1CC1; 394
C-C: [CH]=C + [CH2]NC(=O)NCC1CC1; 393
C-C: [CH2]NC(=O)NCC=C + [CH]1CC1; 391
C-H: C=CCNC(=O)N[CH]C1CC1 + [H]; 387
C-N: C=CCNC([NH])=O + [CH2]C1CC1; 369
C-H: C=C[CH]NC(=O)NCC1CC1 + [H]; 332
C-N: [CH2]C=C + [NH]C(=O)NCC1CC1; 316

CC(=O)CC=NCC1CC1:

C-H: CC(=O)CC=NCC1[CH]C1 + [H]; 456
C-H: CC(=O)CC=NC[C]1CC1 + [H]; 448
C-H: CC(=O)C[C]=NCC1CC1 + [H]; 409
C-H: [CH2]C(=O)CC=NCC1CC1 + [H]; 404
C-C: [CH2]N=CCC(C)=O + [CH]1CC1; 365
C-H: CC(=O)[CH]C=NCC1CC1 + [H]; 355
C-C: [CH3] + O=[C]CC=NCC1CC1; 355
C-C: [CH2]C(C)=O + [CH]=NCC1CC1; 352
C-H: CC(=O)CC=N[CH]C1CC1 + [H]; 350
C-N: CC(=O)CC=[N] + [CH2]C1CC1; 306
C-C: C[C]=O + [CH2]C=NCC1CC1; 302

C=Cc1ncc(C(=O)OC)cn1:

C-C: [CH]=C + COC(=O)c1cn[c]nc1; 484
C-H: C=[C]c1ncc(C(=O)OC)cn1 + [H]; 472
C-H: [CH]=Cc1ncc(C(=O)OC)cn1 + [H]; 471
C-C: C=Cc1nc[c]cn1 + CO[C]=O; 455
C-H: C=Cc1n[c]c(C(=O)OC)cn1 + [H]; 448
C-O: C=Cc1ncc([C]=O)cn1 + C[O]; 424
C-H: [CH2]OC(=O)c1cnc(C=C)nc1 + [H]; 417
C-O: C=Cc1ncc(C([O])=O)cn1 + [CH3]; 374